**Conformers (calculated, isolated molecules, atoms numbered as in the SMILES, hydrogens last, machine-learned potential, ±0.1 kcal/mol)**

**CC(=O)N[C@]12CCCC[C@H]1CC[C@H](/C=C\[C@H]1CC[C@@H](NN)C1)CC2**

| conformer | shape | energy above the lowest (kcal/mol) |
| --- | --- | --- |
| 1 | C1-C2-N4-C5 -179°; C2-N4-C5-C6 -56°; C12-C13-C14-C15 105°; C14-C15-C16-C17 128°; C18-C19-N20-N21 177°; N4 on C5 axial; C24 on C5 equatorial; C11 on C10 axial | 0.00 |
| 2 | C1-C2-N4-C5 -179°; C2-N4-C5-C6 -56°; C12-C13-C14-C15 97°; C14-C15-C16-C17 121°; C18-C19-N20-N21 51°; N4 on C5 axial; C24 on C5 equatorial; C11 on C10 axial | 0.27 |
| 3 | C1-C2-N4-C5 179°; C2-N4-C5-C6 64°; C12-C13-C14-C15 157°; C14-C15-C16-C17 118°; C18-C19-N20-N21 -63°; N4 on C5 equatorial; C24 on C5 axial; C11 on C10 equatorial | 2.27 |
| 4 | C1-C2-N4-C5 -179°; C2-N4-C5-C6 77°; C12-C13-C14-C15 126°; C14-C15-C16-C17 131°; C18-C19-N20-N21 -175° | 2.51 |
| 5 | C1-C2-N4-C5 179°; C2-N4-C5-C6 -54°; C12-C13-C14-C15 -3°; C14-C15-C16-C17 128°; C18-C19-N20-N21 -74° | 2.72 |

**CC(=O)N[C@]12CCCC[C@H]1CC[C@@H](/C=C/[C@H]1CC[C@H](NN)C1)CC2**

| conformer | shape | energy above the lowest (kcal/mol) |
| --- | --- | --- |
| 1 | C1-C2-N4-C5 177°; C2-N4-C5-C6 -63°; C12-C13-C14-C15 10°; C14-C15-C16-C17 124°; C18-C19-N20-N21 71°; N4 on C5 equatorial; C24 on C5 axial; C11 on C10 equatorial | 0.00 |
| 2 | C1-C2-N4-C5 -179°; C2-N4-C5-C6 -66°; C12-C13-C14-C15 -115°; C14-C15-C16-C17 118°; C18-C19-N20-N21 179°; N4 on C5 equatorial; C24 on C5 axial; C11 on C10 equatorial | 0.98 |
| 3 | C1-C2-N4-C5 -178°; C2-N4-C5-C6 -57°; C12-C13-C14-C15 -120°; C14-C15-C16-C17 120°; C18-C19-N20-N21 171°; N4 on C5 axial; C24 on C5 equatorial; C11 on C10 axial | 1.36 |
| 4 | C1-C2-N4-C5 177°; C2-N4-C5-C6 -65°; C12-C13-C14-C15 -111°; C14-C15-C16-C17 -124°; C18-C19-N20-N21 74°; N4 on C5 equatorial; C24 on C5 axial; C11 on C10 equatorial | 2.54 |
| 5 | C1-C2-N4-C5 -177°; C2-N4-C5-C6 -58°; C12-C13-C14-C15 -119°; C14-C15-C16-C17 -121°; C18-C19-N20-N21 168° | 3.62 |

**CC(=O)N[C@]12CCCC[C@@H]1CC[C@H](/C=C/[C@H]1CC[C@H](NN)C1)CC2**

| conformer | shape | energy above the lowest (kcal/mol) |
| --- | --- | --- |
| 1 | C1-C2-N4-C5 178°; C2-N4-C5-C6 -57°; C12-C13-C14-C15 -115°; C14-C15-C16-C17 -119°; C18-C19-N20-N21 168°; N4 on C5 axial; C24 on C5 equatorial; C11 on C10 equatorial | 0.00 |
| 2 | C1-C2-N4-C5 -179°; C2-N4-C5-C6 -64°; C12-C13-C14-C15 -12°; C14-C15-C16-C17 2°; C18-C19-N20-N21 74°; N4 on C5 axial; C24 on C5 equatorial; C11 on C10 equatorial | 0.88 |
| 3 | C1-C2-N4-C5 179°; C2-N4-C5-C6 -57°; C12-C13-C14-C15 111°; C14-C15-C16-C17 -128°; C18-C19-N20-N21 -58°; N4 on C5 axial; C24 on C5 equatorial; C11 on C10 equatorial | 1.09 |
| 4 | C1-C2-N4-C5 176°; C2-N4-C5-C6 -165°; C12-C13-C14-C15 120°; C14-C15-C16-C17 4°; C18-C19-N20-N21 60°; N4 on C5 axial; C24 on C5 equatorial; C11 on C10 equatorial | 3.14 |
| 5 | C1-C2-N4-C5 -178°; C2-N4-C5-C6 -65°; C12-C13-C14-C15 -113°; C14-C15-C16-C17 -112°; C18-C19-N20-N21 75°; N4 on C5 axial; C24 on C5 equatorial; C11 on C10 equatorial | 4.70 |

**CC(=O)COC(=O)c1cccc(C#N)c1**

| conformer | shape | energy above the lowest (kcal/mol) |
| --- | --- | --- |
| 1 | C1-C2-C4-O5 174°; C2-C4-O5-C6 -72°; C4-O5-C6-O7 -7°; O5-C6-C8-C9 177° | 0.00 |
| 2 | C1-C2-C4-O5 172°; C2-C4-O5-C6 -72°; C4-O5-C6-O7 -7°; O5-C6-C8-C9 -6° | 0.19 |
| 3 | C1-C2-C4-O5 -6°; C2-C4-O5-C6 -79°; C4-O5-C6-O7 2°; O5-C6-C8-C9 -178° | 0.59 |
| 4 | C1-C2-C4-O5 -3°; C2-C4-O5-C6 -80°; C4-O5-C6-O7 3°; O5-C6-C8-C9 3° | 0.85 |
| 5 | C1-C2-C4-O5 180°; C2-C4-O5-C6 -179°; C4-O5-C6-O7 0°; O5-C6-C8-C9 -1° | 1.74 |

**COC(Cc1ccncc1)(OC)S(C)(=O)=O**

| conformer | shape | energy above the lowest (kcal/mol) |
| --- | --- | --- |
| 1 | C1-O2-C3-C4 -163°; O2-C3-C4-C5 -54°; C3-C4-C5-C6 -106°; O2-C3-O11-C12 179°; O2-C3-S13-C14 32° | 0.00 |
| 2 | C1-O2-C3-C4 -68°; O2-C3-C4-C5 -57°; C3-C4-C5-C6 -108°; O2-C3-O11-C12 47°; O2-C3-S13-C14 40° | 0.55 |
| 3 | C1-O2-C3-C4 67°; O2-C3-C4-C5 55°; C3-C4-C5-C6 -99°; O2-C3-O11-C12 37°; O2-C3-S13-C14 -158° | 1.00 |
| 4 | C1-O2-C3-C4 177°; O2-C3-C4-C5 54°; C3-C4-C5-C6 -66°; O2-C3-O11-C12 -60°; O2-C3-S13-C14 -91° | 2.16 |

**CC[C@H](O)C#Cc1ccncc1**

| conformer | shape | energy above the lowest (kcal/mol) |
| --- | --- | --- |
| 1 | C1-C2-C3-O4 -175°; C2-C3-O4-H19 -171° | 0.00 |
| 2 | C1-C2-C3-O4 -61°; C2-C3-O4-H19 -173° | 0.15 |
| 3 | C1-C2-C3-O4 -173°; C2-C3-O4-H19 -72° | 0.23 |
| 4 | C1-C2-C3-O4 -60°; C2-C3-O4-H19 -74° | 0.40 |
| 5 | C1-C2-C3-O4 -177°; C2-C3-O4-H19 57° | 1.53 |